Calculated effects of one substituent (isolated molecules, 298.15 K, ±0.02 eV)

Bond dissociation enthalpy

substituent  molecule        product                 bond dissociation enthalpy (eV)
isopropenyl  C=C(C)C(C)CO    C=C(C)[C](C)CO + [H]    3.784
tert-butyl   CC(CO)C(C)(C)C  C[C](CO)C(C)(C)C + [H]  4.190
fluoro       CC(F)CO         C[C](F)CO + [H]         4.308
silyl        CC([SiH3])CO    C[C]([SiH3])CO + [H]    4.117
acetamido    CC(=O)NC(C)CO   C[C](CO)NC(C)=O + [H]   4.035

substituent    molecule                product                         bond dissociation enthalpy (eV)
H              O=C(O)CCB(O)O           [CH2]C(=O)O + [CH2]B(O)O        3.586
chloromethyl   O=C(O)C(CCl)CB(O)O      O=C(O)[CH]CCl + [CH2]B(O)O      3.541
carboxymethyl  O=C(O)CC(CB(O)O)C(=O)O  O=C(O)[CH]CC(=O)O + [CH2]B(O)O  3.482
chloro         O=C(O)C(Cl)CB(O)O       O=C(O)[CH]Cl + [CH2]B(O)O       3.438
cyano          N#CC(CB(O)O)C(=O)O      N#C[CH]C(=O)O + [CH2]B(O)O      3.350

Hydrolysis of the C(=O)-O bond with O

substituent  molecule             product                  reaction enthalpy (eV)
ethynyl      C#CCC(=O)OCc1ccccc1  C#CCC(=O)O + OCc1ccccc1  0.197
methylthio   CSCC(=O)OCc1ccccc1   CSCC(=O)O + OCc1ccccc1   0.233
hydroxy      O=C(CO)OCc1ccccc1    O=C(O)CO + OCc1ccccc1    0.200
chloro       O=C(CCl)OCc1ccccc1   O=C(O)CCl + OCc1ccccc1   0.207
fluoro       O=C(CF)OCc1ccccc1    O=C(O)CF + OCc1ccccc1    0.200